Computed reaction enthalpies from bond strengths (isolated molecules, 298.15 K, bond dissociation enthalpies in kcal/mol, ±0.5 kcal/mol)

CCC1CCCC(CC)O1 + ClCl (chlorine) → CCC1CCCC(CCCl)O1 + Cl (hydrogen chloride): ΔH -29.0 kcal/mol
  broken: C-H in CCC1CCCC(CC)O1 101.5, Cl-Cl in ClCl (chlorine) 57.8
  formed: C-Cl in CCC1CCCC(CCCl)O1 85.3, H-Cl in Cl (hydrogen chloride) 103.0